**Reaction energies (calculated, gas phase, 298.15 K, from a machine-learned potential, ±3 kJ/mol)**

reaction,type,ΔH (kJ/mol)
CN(C)C(=O)CS(C)=O + ClCl -> CN(C)C(=O)CS(=O)CCl + Cl,chlorination of a saturated carbon,-99
CCc1cc(S(C)(=O)=O)on1 + ClCl -> CS(=O)(=O)c1cc(CCCl)no1 + Cl,chlorination of a saturated carbon,-115
Nc1ccc2ccc(-c3ccccc3)nc2c1 + O[N+](=O)[O-] -> Nc1ccc2ccc(-c3ccccc3[N+](=O)[O-])nc2c1 + O,nitration of the aromatic ring with nitric acid,-110
COC(=O)c1ccsc1 + ClCl -> COC(=O)c1ccsc1Cl + Cl,chlorination of the aromatic ring,-95
O=C(O)c1ccc2cc(Cl)oc2c1 -> Clc1cc2ccccc2o1 + O=C=O,loss of carbon dioxide,-16
C#CC(C)=Cc1ccco1 + ClCl -> C#CC(=Cc1ccco1)CCl + Cl,chlorination of a saturated carbon,-111